Effects of one substituent (computed, gas phase, 298.15 K, ±0.5 kcal/mol)

**Bond dissociation enthalpy**

| substituent | molecule | product | bond dissociation enthalpy (kcal/mol) |
| --- | --- | --- | --- |
| methylsulfonyl | CS(=O)(=O)CCCCCN | CS(=O)(=O)C[CH]CCCN + [H] | 95.4 |
| bromo | NCCCCCBr | NCCC[CH]CBr + [H] | 96.1 |
| hydroxymethyl | NCCCCCCO | NCCC[CH]CCO + [H] | 96.7 |
| acetamido | CC(=O)NCCCCCN | CC(=O)NC[CH]CCCN + [H] | 96.7 |
| chloro | NCCCCCCl | NCCC[CH]CCl + [H] | 97.0 |
| methylthio | CSCCCCCN | CSC[CH]CCCN + [H] | 97.2 |
| mercapto | NCCCCCS | NCCC[CH]CS + [H] | 97.8 |
| benzyl | NCCCCCCc1ccccc1 | NCCC[CH]CCc1ccccc1 + [H] | 97.9 |
| dimethylamino | CN(C)CCCCCN | CN(C)C[CH]CCCN + [H] | 98.3 |
| formyl | NCCCCCC=O | NCCC[CH]CC=O + [H] | 98.4 |
| isopropyl | CC(C)CCCCCN | CC(C)C[CH]CCCN + [H] | 98.4 |
| acetyl | CC(=O)CCCCCN | CC(=O)C[CH]CCCN + [H] | 98.6 |
| ethyl | CCCCCCCN | CCC[CH]CCCN + [H] | 98.9 |
| cyclopropyl | NCCCCCC1CC1 | NCCC[CH]CC1CC1 + [H] | 99.0 |
| methoxycarbonyl | COC(=O)CCCCCN | COC(=O)C[CH]CCCN + [H] | 99.0 |
| acetoxy | CC(=O)OCCCCCN | CC(=O)OC[CH]CCCN + [H] | 99.0 |
| amino | NCCCCCN | NC[CH]CCCN + [H] | 99.2 |
| methoxy | COCCCCCN | COC[CH]CCCN + [H] | 99.9 |
| ethynyl | C#CCCCCCN | C#CC[CH]CCCN + [H] | 99.9 |
| cyano | N#CCCCCCN | N#CC[CH]CCCN + [H] | 100.0 |

| substituent | molecule | product | bond dissociation enthalpy (kcal/mol) |
| --- | --- | --- | --- |
| tert-butyl | CC(C)(C)C(CC=O)CC(=O)O | CC(C)(C)C([CH]C(=O)O)CC=O + [H] | 92.9 |
| H | O=CCCCC(=O)O | O=CCC[CH]C(=O)O + [H] | 94.3 |
| cyclopropyl | O=CCC(CC(=O)O)C1CC1 | O=CCC([CH]C(=O)O)C1CC1 + [H] | 94.4 |
| 2-oxopropyl | CC(=O)CC(CC=O)CC(=O)O | CC(=O)CC([CH]C(=O)O)CC=O + [H] | 94.4 |
| carboxymethyl | O=CCC(CC(=O)O)CC(=O)O | O=CCC([CH]C(=O)O)CC(=O)O + [H] | 94.5 |
| trifluoromethyl | O=CCC(CC(=O)O)C(F)(F)F | O=CCC([CH]C(=O)O)C(F)(F)F + [H] | 95.6 |

**Proton affinity**

| substituent | molecule | product | proton affinity (kcal/mol) |
| --- | --- | --- | --- |
| cyano | COc1cnc(C#N)cn1 | COc1c[nH+]c(C#N)cn1 | 201.7 |
| nitro | COc1cnc([N+](=O)[O-])cn1 | COc1c[nH+]c([N+](=O)[O-])cn1 | 202.3 |
| fluoro | COc1cnc(F)cn1 | COc1c[nH+]c(F)cn1 | 203.8 |
| methylsulfonyl | COc1cnc(S(C)(=O)=O)cn1 | COc1c[nH+]c(S(C)(=O)=O)cn1 | 209.0 |
| bromo | COc1cnc(Br)cn1 | COc1c[nH+]c(Br)cn1 | 209.6 |
| hydroxy | COc1cnc(O)cn1 | COc1c[nH+]c(O)cn1 | 210.7 |
| H | COc1cnccn1 | COc1c[nH+]ccn1 | 214.8 |
| ethynyl | C#Cc1cnc(OC)cn1 | C#Cc1cnc(OC)c[nH+]1 | 215.3 |
| acetyl | COc1cnc(C(C)=O)cn1 | COc1c[nH+]c(C(C)=O)cn1 | 216.0 |
| methylthio | COc1cnc(SC)cn1 | COc1c[nH+]c(SC)cn1 | 216.6 |
| acetoxy | COc1cnc(OC(C)=O)cn1 | COc1c[nH+]c(OC(C)=O)cn1 | 217.2 |
| amino | COc1cnc(N)cn1 | COc1c[nH+]c(N)cn1 | 217.9 |
| ethyl | CCc1cnc(OC)cn1 | CCc1cnc(OC)c[nH+]1 | 219.8 |
| isopropyl | COc1cnc(C(C)C)cn1 | COc1c[nH+]c(C(C)C)cn1 | 220.3 |
| phenyl | COc1cnc(-c2ccccc2)cn1 | COc1c[nH+]c(-c2ccccc2)cn1 | 220.9 |
| hydroxymethyl | COc1cnc(CO)cn1 | COc1c[nH+]c(CO)cn1 | 221.3 |
| acetamido | COc1cnc(NC(C)=O)cn1 | COc1c[nH+]c(NC(C)=O)cn1 | 222.3 |
| dimethylamino | COc1cnc(N(C)C)cn1 | COc1c[nH+]c(N(C)C)cn1 | 224.1 |
| benzyl | COc1cnc(Cc2ccccc2)cn1 | COc1c[nH+]c(Cc2ccccc2)cn1 | 224.4 |
| aminomethyl | COc1cnc(CN)cn1 | COc1c[nH+]c(CN)cn1 | 226.9 |